# Geometry (calculated, isolated molecules, Å, at the energy minimum)

32
C10H14N6O2
C -0.779 -0.402 0.863
H -0.626 0.399 6.172
N 2.342 1.374 -4.311
H -2.193 0.843 5.488
C 1.616 0.476 -4.246
C -0.627 0.738 4.097
C 0.079 -0.844 -1.265
N -0.917 2.483 5.719
H 2.282 -2.042 -3.614
N -1.341 0.195 3.136
H -1.060 0.611 -4.168
H 2.125 -0.438 -1.717
O -1.876 -0.790 0.605
C 1.307 -1.746 -3.230
C 0.694 -0.660 -4.124
H -1.209 2.709 6.660
H 0.545 -1.059 -5.127
H 0.135 1.139 -2.048
H 0.656 -2.622 -3.282
C -0.520 0.267 -2.106
H -1.348 -1.032 -3.615
N -0.444 0.122 2.149
C -1.128 1.062 5.459
N 0.660 0.989 3.709
N 0.762 0.600 2.480
H 0.070 2.698 5.652
H -1.495 0.547 -1.711
O 0.290 -0.374 0.091
C -0.653 -0.192 -3.555
H -0.608 -1.691 -1.219
H 1.828 -2.080 -1.159
C 1.433 -1.279 -1.783

Structure: N#C[C@@H]1CC[C@H](OC(=O)n2nnc(CN)n2)CC1

32
C10H14N6O2
N 6.303 2.043 -0.187
C 2.878 1.934 0.348
H 0.738 2.006 0.617
H 2.855 2.523 -0.572
C -4.165 -1.217 0.008
H 2.097 -1.457 -1.480
H 1.534 0.713 1.517
H -5.804 -2.105 1.941
C -5.655 -1.276 0.086
C 1.528 1.259 0.571
O -1.215 1.299 -1.034
N -3.357 -2.242 0.422
H 1.118 0.807 -1.492
C 5.286 1.528 0.010
C 1.245 0.275 -0.548
N -3.473 -0.179 -0.410
H 3.095 2.622 1.163
N -2.137 -1.845 0.261
O 0.015 -0.446 -0.276
H 4.057 0.340 1.180
H -5.997 -2.169 -0.435
C 2.329 -0.775 -0.663
C 3.990 0.884 0.234
H -5.893 -0.482 1.951
H 2.344 -1.362 0.259
N -2.220 -0.605 -0.239
C 3.683 -0.114 -0.889
H -6.060 -0.412 -0.436
H 4.467 -0.868 -0.942
N -6.181 -1.309 1.445
H 3.687 0.421 -1.842
C -1.092 0.208 -0.568

Structure: N#C[C@@H]1CC[C@@H](OC(=O)n2nnc(CN)n2)CC1

20
C5H9N3O2S
H 1.447 1.546 1.131
H -0.036 -3.166 1.161
H 2.004 1.675 -0.542
H 2.072 -0.710 -0.269
H -0.074 2.771 -0.870
N -0.357 -2.316 0.721
H -0.041 -1.230 -1.501
C -2.019 0.179 -0.796
H -0.809 1.964 0.518
C -0.735 0.731 -1.272
N -2.992 -0.346 -0.455
C 1.214 1.292 0.100
H -0.908 1.110 -2.278
O -0.575 -0.123 1.897
C -0.160 1.826 -0.340
S 0.412 -1.005 1.352
H -1.364 -2.206 0.745
C 1.114 -0.212 -0.131
N 0.305 -0.299 -1.314
O 1.502 -1.482 2.144

Structure: N#C[C@H]1CC[C@@H](S(N)(=O)=O)N1

18
C6H9NS2
C -1.135 0.020 0.823
H -2.364 0.897 -0.731
C -1.450 0.310 -0.649
H 2.258 -0.691 0.563
C 1.245 0.256 -1.048
H 2.120 0.772 -1.436
S -0.160 1.327 -1.429
H 0.079 -1.722 0.504
C 1.394 -0.034 0.443
H 0.951 2.260 0.852
N -1.730 -1.944 -1.958
C -1.633 -0.936 -1.398
H 0.321 -0.946 2.064
S 1.864 1.443 1.394
H -1.959 -0.552 1.251
H 1.119 -0.680 -1.597
H -1.084 0.974 1.347
C 0.166 -0.752 1.004

Structure: N#C[C@H]1CC[C@H](S)CS1

18
C6H9NS2
C 0.831 -0.416 -0.695
C -1.460 -0.964 0.274
C -0.003 1.197 1.068
H 0.392 0.187 -1.496
N -2.673 0.482 -1.545
H -0.512 1.808 0.318
S -1.181 0.020 1.774
C -0.148 -1.515 -0.292
H 0.292 1.846 1.890
H 1.706 2.296 -1.009
C 1.209 0.506 0.460
C -2.167 -0.169 -0.733
H 1.735 -0.868 -1.100
S 2.452 1.733 -0.049
H -2.110 -1.782 0.584
H 1.712 -0.070 1.240
H -0.371 -2.137 -1.161
H 0.295 -2.153 0.473

Structure: N#C[C@H]1CC[C@@H](S)CS1